**Computed conformers of CS(=O)(=O)c1cc(C(=O)N[C@@]23CCC[C@@H]2CCCN3)cnc1Br (gas phase, atoms numbered as in the SMILES, hydrogens last, ±0.1 kcal/mol)**

{"conformer": "1", "shape": "C1-S2-C5-C6 114°; C6-C7-C8-O9 161°; C7-C8-N10-C11 176°; C8-N10-C11-C12 70°; N10 on C11 axial; C12 on C11 equatorial; C14 on C15 axial; hydrogen bond N19-H···O9 2.29 Å", "energy_above_the_lowest_kcal_per_mol": 0.00}
{"conformer": "2", "shape": "C1-S2-C5-C6 -114°; C6-C7-C8-O9 154°; C7-C8-N10-C11 175°; C8-N10-C11-C12 70°", "energy_above_the_lowest_kcal_per_mol": 2.94}
{"conformer": "3", "shape": "C1-S2-C5-C6 114°; C6-C7-C8-O9 164°; C7-C8-N10-C11 -178°; C8-N10-C11-C12 -178°; N10 on C11 equatorial; C12 on C11 axial; C14 on C15 equatorial; hydrogen bond N19-H···O9 2.24 Å", "energy_above_the_lowest_kcal_per_mol": 3.11}
{"conformer": "4", "shape": "C1-S2-C5-C6 113°; C6-C7-C8-O9 -23°; C7-C8-N10-C11 -177°; C8-N10-C11-C12 -178°; N10 on C11 equatorial; C12 on C11 axial; C14 on C15 equatorial; hydrogen bond N19-H···O9 2.26 Å", "energy_above_the_lowest_kcal_per_mol": 3.61}
{"conformer": "5", "shape": "C1-S2-C5-C6 1°; C6-C7-C8-O9 -19°; C7-C8-N10-C11 178°; C8-N10-C11-C12 70°; N10 on C11 axial; C12 on C11 equatorial; C14 on C15 axial; hydrogen bond N19-H···O9 2.28 Å", "energy_above_the_lowest_kcal_per_mol": 3.87}